# Bond dissociation enthalpy by substituent, calculated (isolated molecules, 298.15 K, ±0.5 kcal/mol)

{"substituent": "tert-butyl", "molecule": "Cc1ccc(C(C)(C)C)cc1", "product": "Cc1c[c]c(C(C)(C)C)cc1 + [H]", "bond_dissociation_enthalpy_kcal_per_mol": 111.1}
{"substituent": "acetyl", "molecule": "CC(=O)c1ccc(C)cc1", "product": "CC(=O)c1[c]cc(C)cc1 + [H]", "bond_dissociation_enthalpy_kcal_per_mol": 111.6}
{"substituent": "isopropenyl", "molecule": "C=C(C)c1ccc(C)cc1", "product": "C=C(C)c1[c]cc(C)cc1 + [H]", "bond_dissociation_enthalpy_kcal_per_mol": 111.7}
{"substituent": "cyclopropyl", "molecule": "Cc1ccc(C2CC2)cc1", "product": "Cc1c[c]c(C2CC2)cc1 + [H]", "bond_dissociation_enthalpy_kcal_per_mol": 111.9}
{"substituent": "aminomethyl", "molecule": "Cc1ccc(CN)cc1", "product": "Cc1c[c]c(CN)cc1 + [H]", "bond_dissociation_enthalpy_kcal_per_mol": 112.3}
{"substituent": "methoxy", "molecule": "COc1ccc(C)cc1", "product": "COc1[c]cc(C)cc1 + [H]", "bond_dissociation_enthalpy_kcal_per_mol": 112.4}
{"substituent": "benzyl", "molecule": "Cc1ccc(Cc2ccccc2)cc1", "product": "Cc1c[c]c(Cc2ccccc2)cc1 + [H]", "bond_dissociation_enthalpy_kcal_per_mol": 112.4}
{"substituent": "2-thienyl", "molecule": "Cc1ccc(-c2cccs2)cc1", "product": "Cc1c[c]c(-c2cccs2)cc1 + [H]", "bond_dissociation_enthalpy_kcal_per_mol": 112.5}
{"substituent": "mercapto", "molecule": "Cc1ccc(S)cc1", "product": "Cc1c[c]c(S)cc1 + [H]", "bond_dissociation_enthalpy_kcal_per_mol": 112.6}
{"substituent": "vinyl", "molecule": "C=Cc1ccc(C)cc1", "product": "C=Cc1[c]cc(C)cc1 + [H]", "bond_dissociation_enthalpy_kcal_per_mol": 112.7}
{"substituent": "acetamido", "molecule": "CC(=O)Nc1ccc(C)cc1", "product": "CC(=O)Nc1[c]cc(C)cc1 + [H]", "bond_dissociation_enthalpy_kcal_per_mol": 112.7}
{"substituent": "amino", "molecule": "Cc1ccc(N)cc1", "product": "Cc1c[c]c(N)cc1 + [H]", "bond_dissociation_enthalpy_kcal_per_mol": 113.0}
{"substituent": "methoxycarbonyl", "molecule": "COC(=O)c1ccc(C)cc1", "product": "COC(=O)c1[c]cc(C)cc1 + [H]", "bond_dissociation_enthalpy_kcal_per_mol": 113.5}
{"substituent": "2-furyl", "molecule": "Cc1ccc(-c2ccco2)cc1", "product": "Cc1c[c]c(-c2ccco2)cc1 + [H]", "bond_dissociation_enthalpy_kcal_per_mol": 113.6}
{"substituent": "acetoxy", "molecule": "CC(=O)Oc1ccc(C)cc1", "product": "CC(=O)Oc1[c]cc(C)cc1 + [H]", "bond_dissociation_enthalpy_kcal_per_mol": 113.6}
{"substituent": "ethynyl", "molecule": "C#Cc1ccc(C)cc1", "product": "C#Cc1[c]cc(C)cc1 + [H]", "bond_dissociation_enthalpy_kcal_per_mol": 113.8}
{"substituent": "cyano", "molecule": "Cc1ccc(C#N)cc1", "product": "Cc1c[c]c(C#N)cc1 + [H]", "bond_dissociation_enthalpy_kcal_per_mol": 114.3}
{"substituent": "formyl", "molecule": "Cc1ccc(C=O)cc1", "product": "Cc1c[c]c(C=O)cc1 + [H]", "bond_dissociation_enthalpy_kcal_per_mol": 114.7}
{"substituent": "carbamoyl", "molecule": "Cc1ccc(C(N)=O)cc1", "product": "Cc1c[c]c(C(N)=O)cc1 + [H]", "bond_dissociation_enthalpy_kcal_per_mol": 114.8}
{"substituent": "nitro", "molecule": "Cc1ccc([N+](=O)[O-])cc1", "product": "Cc1c[c]c([N+](=O)[O-])cc1 + [H]", "bond_dissociation_enthalpy_kcal_per_mol": 115.4}